## Effects of one substituent (computed, isolated molecules, 298.15 K, machine-learned potential, ±2 kJ/mol)

### Bond dissociation enthalpy

{"substituent": "mercapto", "molecule": "N#CCCCCS", "product": "[CH2]CC#N + [CH2]CS", "bond_dissociation_enthalpy_kj_per_mol": 376.2}
{"substituent": "tert-butyl", "molecule": "CC(C)(C)CCCCC#N", "product": "[CH2]CC(C)(C)C + [CH2]CC#N", "bond_dissociation_enthalpy_kj_per_mol": 377.5}
{"substituent": "H", "molecule": "CCCCC#N", "product": "[CH2]C + [CH2]CC#N", "bond_dissociation_enthalpy_kj_per_mol": 378.0}
{"substituent": "aminomethyl", "molecule": "N#CCCCCCN", "product": "[CH2]CC#N + [CH2]CCN", "bond_dissociation_enthalpy_kj_per_mol": 379.0}
{"substituent": "ethyl", "molecule": "CCCCCCC#N", "product": "[CH2]CCC + [CH2]CC#N", "bond_dissociation_enthalpy_kj_per_mol": 379.4}
{"substituent": "methyl", "molecule": "CCCCCC#N", "product": "[CH2]CC + [CH2]CC#N", "bond_dissociation_enthalpy_kj_per_mol": 379.5}
{"substituent": "hydroxymethyl", "molecule": "N#CCCCCCO", "product": "[CH2]CC#N + [CH2]CCO", "bond_dissociation_enthalpy_kj_per_mol": 380.9}
{"substituent": "carboxymethyl", "molecule": "N#CCCCCCC(=O)O", "product": "[CH2]CC#N + [CH2]CCC(=O)O", "bond_dissociation_enthalpy_kj_per_mol": 381.5}
{"substituent": "dimethylamino", "molecule": "CN(C)CCCCC#N", "product": "[CH2]CN(C)C + [CH2]CC#N", "bond_dissociation_enthalpy_kj_per_mol": 382.8}
{"substituent": "fluoro", "molecule": "N#CCCCCF", "product": "[CH2]CC#N + [CH2]CF", "bond_dissociation_enthalpy_kj_per_mol": 384.3}
{"substituent": "nitro", "molecule": "N#CCCCC[N+](=O)[O-]", "product": "[CH2]CC#N + [CH2]C[N+](=O)[O-]", "bond_dissociation_enthalpy_kj_per_mol": 386.4}
{"substituent": "acetamido", "molecule": "CC(=O)NCCCCC#N", "product": "[CH2]CNC(C)=O + [CH2]CC#N", "bond_dissociation_enthalpy_kj_per_mol": 388.5}

### Deprotonation enthalpy

{"substituent": "nitro", "molecule": "NC(C(=O)OC[N+](=O)[O-])[N+](=O)[O-]", "product": "NC(C(=O)O[CH-][N+](=O)[O-])[N+](=O)[O-]", "deprotonation_enthalpy_kj_per_mol": 1432.1}
{"substituent": "formyl", "molecule": "NC(C(=O)OCC=O)[N+](=O)[O-]", "product": "NC(C(=O)O[CH-]C=O)[N+](=O)[O-]", "deprotonation_enthalpy_kj_per_mol": 1455.2}
{"substituent": "acetyl", "molecule": "CC(=O)COC(=O)C(N)[N+](=O)[O-]", "product": "CC(=O)[CH-]OC(=O)C(N)[N+](=O)[O-]", "deprotonation_enthalpy_kj_per_mol": 1469.3}
{"substituent": "methylsulfonyl", "molecule": "CS(=O)(=O)COC(=O)C(N)[N+](=O)[O-]", "product": "CS(=O)(=O)[CH-]OC(=O)C(N)[N+](=O)[O-]", "deprotonation_enthalpy_kj_per_mol": 1478.2}
{"substituent": "carboxy", "molecule": "NC(C(=O)OCC(=O)O)[N+](=O)[O-]", "product": "NC(C(=O)O[CH-]C(=O)O)[N+](=O)[O-]", "deprotonation_enthalpy_kj_per_mol": 1481.1}
{"substituent": "cyano", "molecule": "N#CCOC(=O)C(N)[N+](=O)[O-]", "product": "N#C[CH-]OC(=O)C(N)[N+](=O)[O-]", "deprotonation_enthalpy_kj_per_mol": 1481.6}
{"substituent": "methoxycarbonyl", "molecule": "COC(=O)COC(=O)C(N)[N+](=O)[O-]", "product": "COC(=O)[CH-]OC(=O)C(N)[N+](=O)[O-]", "deprotonation_enthalpy_kj_per_mol": 1496.0}
{"substituent": "carbamoyl", "molecule": "NC(=O)COC(=O)C(N)[N+](=O)[O-]", "product": "NC(=O)[CH-]OC(=O)C(N)[N+](=O)[O-]", "deprotonation_enthalpy_kj_per_mol": 1514.3}

### Imine formation with methylamine with CN

{"substituent": "carboxy", "molecule": "CC(C)(C)CC(=O)CC(=O)O", "product": "CN=C(CC(=O)O)CC(C)(C)C + O", "reaction_enthalpy_kj_per_mol": -11.2}
{"substituent": "methylsulfonyl", "molecule": "CC(C)(C)CC(=O)CS(C)(=O)=O", "product": "CN=C(CC(C)(C)C)CS(C)(=O)=O + O", "reaction_enthalpy_kj_per_mol": -6.0}
{"substituent": "nitro", "molecule": "CC(C)(C)CC(=O)C[N+](=O)[O-]", "product": "CN=C(C[N+](=O)[O-])CC(C)(C)C + O", "reaction_enthalpy_kj_per_mol": -4.2}
{"substituent": "cyano", "molecule": "CC(C)(C)CC(=O)CC#N", "product": "CN=C(CC#N)CC(C)(C)C + O", "reaction_enthalpy_kj_per_mol": -3.7}
{"substituent": "methoxycarbonyl", "molecule": "COC(=O)CC(=O)CC(C)(C)C", "product": "CN=C(CC(=O)OC)CC(C)(C)C + O", "reaction_enthalpy_kj_per_mol": -2.1}
{"substituent": "acetamido", "molecule": "CC(=O)NCC(=O)CC(C)(C)C", "product": "CN=C(CNC(C)=O)CC(C)(C)C + O", "reaction_enthalpy_kj_per_mol": -1.5}
{"substituent": "ethynyl", "molecule": "C#CCC(=O)CC(C)(C)C", "product": "C#CCC(CC(C)(C)C)=NC + O", "reaction_enthalpy_kj_per_mol": 0.5}
{"substituent": "phenyl", "molecule": "CC(C)(C)CC(=O)Cc1ccccc1", "product": "CN=C(Cc1ccccc1)CC(C)(C)C + O", "reaction_enthalpy_kj_per_mol": 2.0}
{"substituent": "cyclopropyl", "molecule": "CC(C)(C)CC(=O)CC1CC1", "product": "CN=C(CC1CC1)CC(C)(C)C + O", "reaction_enthalpy_kj_per_mol": 4.7}
{"substituent": "tert-butyl", "molecule": "CC(C)(C)CC(=O)CC(C)(C)C", "product": "CN=C(CC(C)(C)C)CC(C)(C)C + O", "reaction_enthalpy_kj_per_mol": 5.2}
{"substituent": "ethyl", "molecule": "CCCC(=O)CC(C)(C)C", "product": "CCCC(CC(C)(C)C)=NC + O", "reaction_enthalpy_kj_per_mol": 5.7}
{"substituent": "methyl", "molecule": "CCC(=O)CC(C)(C)C", "product": "CCC(CC(C)(C)C)=NC + O", "reaction_enthalpy_kj_per_mol": 6.8}